Isomers, computed (isolated molecules, 298.15 K)

C10H11ClO2 (±1 kJ/mol):

isomer,relative enthalpy (kJ/mol)
COc1ccc([C@H](O)/C=C/Cl)cc1,0.0
COc1ccc([C@H](O)/C=C\Cl)cc1,1.0

C12H14N4 (±3 kJ/mol):

isomer,relative enthalpy (kJ/mol)
c1cc2cnc3c(c2nn1)CNCCCC3,0.0
N[C@H]1CC[C@@H]1Cc1cccc2nncnc12,27.9

C8H11NO3 (±0.9 kJ/mol):

isomer,relative enthalpy (kJ/mol)
C[C@H](CC#N)OC(=O)C[C@@H]1CO1,0.0
C[C@H](CC#N)OC(=O)C[C@H]1CO1,1.0

C11H16O3 (±1 kJ/mol):

isomer,relative enthalpy (kJ/mol)
C=C[C@H](O/C=C\CC(=O)O)C1CCC1,0.0
C=C[C@H](O/C=C/CC(=O)O)C1CCC1,2.7

C8H15N3O (±0.9 kJ/mol):

isomer,relative enthalpy (kJ/mol)
NC(=O)[C@H]1CNC[C@@H]2NCC[C@@H]21,0.0
NC(=O)[C@H]1CNC[C@H]2NCC[C@H]21,1.1
NC(=O)[C@H]1CNC[C@@H]2NCC[C@H]21,3.0
NC(=O)[C@H]1CNC[C@H]2NCC[C@@H]21,10.4

C7H12N2O5 (±3 kJ/mol):

isomer,relative enthalpy (kJ/mol)
CC(=O)NCOC(=O)NCOC(C)=O,0.0
CC(=O)OCNC(=O)NCOC(C)=O,2.8
COC(=O)C[C@H](N)C(=O)NCC(=O)O,29.3
COC(=O)CNC(=O)NCOC(C)=O,31.5
COC(=O)COC(=O)NCNC(C)=O,33.8
COC(=O)CNC(=O)OCNC(C)=O,34.1
CC(=O)OCNC(=O)[C@H](N)OC(C)=O,35.6
COC(=O)CNC(=O)[C@H](N)OC(C)=O,52.7
COC(=O)CNC(=O)NCC(=O)OC,61.2
COC(=O)[C@H](N)C(=O)NCOC(C)=O,61.9
COC(=O)CNC(=O)[C@H](N)C(=O)OC,86.5
CC(=O)N[C@H](CCC(=O)O)C[N+](=O)[O-],279.8

C9H15NO (±0.9 kJ/mol):

isomer,relative enthalpy (kJ/mol)
N#C[C@H]1CCCC[C@H](CO)C1,0.0
N#C[C@H]1CCCC[C@@H](CO)C1,2.8

C8H10ClF3 (±2 kJ/mol):

isomer,relative enthalpy (kJ/mol)
FC(F)(F)[C@H]1CCC=C[C@@H]1CCl,0.0
FC(F)[C@]1(F)[C@H]2C[C@H]2CC[C@H]1Cl,84.2